# Computed electron affinities of radicals (isolated molecules, 298.15 K, ±2 kJ/mol)

{"radical": "COCCC(=N)O[CH]C(=O)O", "anion": "COCCC(=N)O[CH-]C(=O)O", "electron_affinity_kj_per_mol": 181}
{"radical": "CCc1cccc2c1[N]C(Cc1ccccc1)=C2", "anion": "CCc1cccc2cc(Cc3ccccc3)[n-]c12", "electron_affinity_kj_per_mol": 245}
{"radical": "COCCC(=N)OCC([O])=O", "anion": "COCCC(=N)OCC(=O)[O-]", "electron_affinity_kj_per_mol": 363}